A molecule relaxed and distorted: calculated positions (Å); atoms in the order of the SMILES, hydrogens last

# CS(=O)(=O)C/C=C\CC=[N+]=[N-]

1.428 eV higher:
{"atoms": ["C", "S", "O", "O", "C", "C", "C", "C", "C", "N", "N", "H", "H", "H", "H", "H", "H", "H", "H", "H", "H"],
 "positions": [[-1.34, -1.994, -1.402], [-0.472, -0.621, -1.885], [-0.583, -0.355, -3.2], [0.943, -0.806, -1.345], [-1.201, 0.725, -0.937], [-1.319, 0.451, 0.547], [-0.283, 0.712, 1.388], [1.056, 1.262, 1.083], [2.14, 0.263, 1.326], [2.848, 0.369, 2.362], [3.605, 0.562, 3.287], [-2.41, -1.882, -1.825], [-1.271, -2.259, -0.372], [-0.901, -2.824, -2.071], [-2.207, 0.735, -1.403], [-0.595, 1.511, -1.187], [-2.171, 0.041, 0.853], [-0.431, 0.422, 2.398], [1.258, 2.116, 1.721], [1.119, 1.677, 0.056], [2.32, -0.59, 0.656]]}

Relaxed:
{"atoms": ["C", "S", "O", "O", "C", "C", "C", "C", "C", "N", "N", "H", "H", "H", "H", "H", "H", "H", "H", "H", "H"],
 "positions": [[-1.366, -2.017, -1.47], [-0.422, -0.583, -1.88], [-0.609, -0.302, -3.272], [0.905, -0.762, -1.36], [-1.206, 0.731, -0.956], [-1.272, 0.47, 0.515], [-0.298, 0.725, 1.394], [1.056, 1.298, 1.095], [2.142, 0.283, 1.319], [2.901, 0.376, 2.363], [3.567, 0.483, 3.286], [-2.396, -1.865, -1.779], [-1.287, -2.205, -0.402], [-0.919, -2.832, -2.033], [-2.192, 0.864, -1.397], [-0.599, 1.599, -1.217], [-2.188, 0.02, 0.878], [-0.475, 0.465, 2.432], [1.237, 2.155, 1.747], [1.115, 1.651, 0.067], [2.304, -0.557, 0.667]]}